Computed geometry and vibrations (isolated molecules, Å, at the energy minimum)

C=Cc1c(SCNO)csc1C(N)=O, C8H10N2O2S2

24
C8H10N2O2S2
N -0.19 -3.12 -1.10
S 0.43 -2.02 1.30
H 1.77 -3.14 -0.29
S -2.70 0.79 0.63
O -0.25 -4.48 -0.67
H -0.20 4.71 0.05
C -1.26 2.99 0.11
H -1.09 -4.52 -0.20
H 1.33 1.78 -1.47
H -2.57 -1.57 1.24
O -2.34 3.50 -0.13
C 1.32 0.90 0.45
H 1.93 0.53 1.27
C 0.90 -2.48 -0.39
C 1.91 1.46 -0.61
N -0.12 3.72 0.18
C -1.97 -0.70 1.00
H 0.76 3.30 0.40
C -1.17 1.53 0.39
C -0.61 -0.65 0.95
H 1.18 -1.58 -0.94
C -0.12 0.65 0.58
H 2.98 1.58 -0.65
H 0.07 -3.19 -2.08

Harmonic vibrations (cm^-1): 31, 37, 44, 66, 90, 118, 136, 173, 185, 223, 241, 266, 279, 291, 337, 392, 408, 416, 487, 503, 541, 559, 586, 634, 660, 688, 742, 775, 798, 835, 844, 896, 955, 959, 992, 1020, 1039, 1073, 1083, 1120, 1124, 1187, 1259, 1314, 1320, 1343, 1375, 1397, 1450, 1452, 1468, 1489, 1557, 1624, 1675, 1733, 3033, 3108, 3146, 3162, 3242, 3249, 3487, 3598, 3742, 3837
Zero-point energy: 111.4 kcal/mol
Entropy at 298.15 K (vibrations below 60 cm^-1 counted as 60): 524.3 J/(mol K)
Rotational constants (GHz): 0.975, 0.334, 0.281

CN(/C=C/C(F)F)C[N+](=O)[O-], C5H8F2N2O2

19
C5H8F2N2O2
H 0.67 1.26 -3.30
O 2.03 0.30 1.51
F 0.36 -0.69 -3.26
H -0.30 -1.39 2.47
H -0.80 1.62 -1.19
O 2.21 -1.49 2.72
H -0.28 1.71 1.22
H -1.23 0.70 2.33
F -1.21 0.77 -3.69
H 0.30 -1.24 -1.01
H -1.91 1.16 0.77
C 0.21 -1.23 1.53
N 1.62 -0.76 1.96
C -0.99 0.88 1.29
C -0.08 0.56 -2.95
C -0.15 -0.33 -0.65
N -0.46 -0.33 0.70
C -0.38 0.68 -1.50
H 0.40 -2.18 1.04

Harmonic vibrations (cm^-1): 38, 42, 50, 118, 140, 155, 219, 253, 278, 335, 402, 433, 485, 535, 570, 580, 676, 737, 822, 876, 916, 970, 987, 1041, 1081, 1131, 1153, 1181, 1252, 1274, 1333, 1346, 1382, 1401, 1410, 1418, 1430, 1461, 1487, 1494, 1532, 1625, 1731, 3029, 3091, 3102, 3104, 3140, 3170, 3198, 3214
Zero-point energy: 89.8 kcal/mol
Entropy at 298.15 K (vibrations below 60 cm^-1 counted as 60): 445.2 J/(mol K)
Rotational constants (GHz): 2.303, 0.479, 0.440

COc1ccc([C@@H](O)[C@@H](O)CN(C)C)cc1, C12H19NO3

35
C12H19NO3
C 1.63 -1.26 -0.99
C 1.20 1.65 0.21
O 0.31 2.02 -1.99
H 2.63 -1.01 -0.65
H 0.57 2.33 4.06
C 1.24 -2.59 -1.04
C -1.56 2.50 2.55
C -0.14 1.47 0.91
H -2.06 1.56 2.80
H -1.76 -4.32 -3.00
O -0.33 -4.26 -1.50
H -1.90 -2.16 -2.25
C -0.91 -1.93 -1.89
C 0.59 1.68 3.19
H 0.52 2.92 -1.72
H 1.98 1.08 0.73
C 0.75 -0.24 -1.37
C -1.61 -4.63 -1.96
H 1.08 3.40 0.97
H -0.92 1.83 0.23
C -0.04 -2.93 -1.48
H 0.19 0.70 3.48
H -2.39 -4.20 -1.34
H -0.33 0.41 1.11
H -1.56 3.14 3.44
H -1.65 -5.71 -1.90
H -2.12 3.00 1.77
H -1.19 0.19 -2.14
H 1.92 -3.38 -0.74
C -0.51 -0.59 -1.82
N -0.19 2.28 2.12
C 1.18 1.19 -1.25
H 1.63 1.55 2.88
H 2.20 1.30 -1.63
O 1.54 3.03 0.19

Harmonic vibrations (cm^-1): 34, 37, 47, 84, 100, 108, 143, 175, 191, 243, 258, 262, 271, 295, 313, 332, 386, 407, 419, 429, 440, 488, 506, 527, 561, 588, 641, 646, 690, 734, 784, 830, 836, 860, 878, 896, 959, 974, 980, 1031, 1063, 1069, 1081, 1086, 1115, 1120, 1127, 1140, 1183, 1186, 1192, 1206, 1213, 1232, 1250, 1288, 1305, 1310, 1314, 1334, 1335, 1362, 1376, 1382, 1439, 1445, 1453, 1465, 1471, 1480, 1495, 1496, 1506, 1509, 1510, 1518, 1520, 1558, 1631, 1667, 2960, 2963, 2982, 2995, 3010, 3021, 3082, 3087, 3088, 3089, 3129, 3132, 3157, 3167, 3204, 3206, 3221, 3647, 3778
Zero-point energy: 189.7 kcal/mol
Entropy at 298.15 K (vibrations below 60 cm^-1 counted as 60): 538.3 J/(mol K)
Rotational constants (GHz): 0.877, 0.260, 0.236

COc1ccc([C@@H](O)[C@H](O)CN(C)C)cc1, C12H19NO3

35
C12H19NO3
C -1.07 1.63 -0.02
H -3.37 2.89 0.07
H 0.20 1.21 2.35
H 0.07 2.58 -2.24
H -3.42 1.80 -1.32
O 0.60 3.20 0.70
C 0.81 -0.47 1.18
C 1.52 -5.13 -0.52
H -1.15 -3.21 1.64
H -1.32 1.58 -2.70
H 1.23 -6.17 -0.61
H 1.04 1.60 -0.53
C -0.25 -1.26 1.63
C 0.40 1.85 0.33
H 1.61 -4.69 -1.51
H -0.09 3.70 0.22
H 2.64 -0.47 0.08
C 0.87 1.00 1.50
C -0.33 -2.60 1.29
H 2.52 -2.84 -0.54
N -1.54 2.69 -0.90
C 1.80 -1.06 0.40
H -3.32 3.55 -1.56
O 0.50 -4.50 0.23
O 2.20 1.36 1.82
C -2.99 2.73 -0.93
C 1.73 -2.41 0.06
H -1.65 1.68 0.90
H 2.22 2.32 1.83
H -1.38 3.35 -2.88
H 2.48 -5.07 -0.00
C 0.66 -3.18 0.50
C -1.01 2.54 -2.25
H -1.02 -0.82 2.25
H -1.21 0.63 -0.46

Harmonic vibrations (cm^-1): 28, 41, 44, 77, 98, 105, 134, 169, 187, 248, 257, 262, 284, 298, 301, 330, 385, 402, 423, 431, 456, 469, 477, 505, 549, 565, 582, 630, 648, 742, 786, 829, 843, 856, 872, 907, 957, 977, 1030, 1041, 1068, 1074, 1080, 1088, 1108, 1122, 1130, 1140, 1182, 1183, 1191, 1212, 1216, 1233, 1252, 1290, 1296, 1307, 1310, 1334, 1339, 1355, 1362, 1400, 1433, 1444, 1452, 1460, 1471, 1480, 1494, 1496, 1506, 1507, 1511, 1518, 1520, 1559, 1632, 1666, 2958, 2962, 2976, 2991, 3007, 3021, 3066, 3082, 3089, 3089, 3129, 3134, 3158, 3172, 3196, 3206, 3220, 3684, 3797
Zero-point energy: 189.5 kcal/mol
Entropy at 298.15 K (vibrations below 60 cm^-1 counted as 60): 542.0 J/(mol K)
Rotational constants (GHz): 0.852, 0.259, 0.227

COC(=O)CSc1noc(C(=O)O)n1, C6H6N2O5S

20
C6H6N2O5S
N -0.50 0.38 -2.46
C 1.47 0.14 -3.96
O 2.56 -0.31 -4.14
C 0.76 0.07 3.77
O -0.33 1.35 1.75
H -1.51 -1.54 1.09
O 0.79 0.87 -4.85
O 1.24 -0.74 -1.69
H -0.06 1.12 -4.47
C -1.80 -0.50 1.22
H 0.39 0.97 4.24
H 1.62 0.31 3.15
H -2.72 -0.47 1.80
H 1.03 -0.68 4.51
C 0.70 -0.07 -2.69
C -0.72 -0.07 -1.18
S -2.21 0.25 -0.36
C -0.72 0.24 1.98
O -0.27 -0.54 2.97
N 0.28 -0.75 -0.67

Harmonic vibrations (cm^-1): 25, 31, 59, 85, 118, 139, 147, 165, 185, 230, 280, 302, 332, 390, 431, 510, 562, 582, 608, 628, 693, 709, 746, 798, 807, 904, 919, 926, 1009, 1030, 1036, 1186, 1194, 1197, 1212, 1230, 1300, 1322, 1343, 1416, 1437, 1474, 1479, 1498, 1507, 1598, 1814, 1864, 3070, 3081, 3144, 3155, 3188, 3714
Zero-point energy: 84.1 kcal/mol
Entropy at 298.15 K (vibrations below 60 cm^-1 counted as 60): 492.4 J/(mol K)
Rotational constants (GHz): 1.324, 0.306, 0.268